A relaxed molecule, calculated positions (Å). Atoms in the order of the SMILES, hydrogens last

O=C(O)Nc1ccc([N+](=O)[O-])cc1:

O1: at (-1.59, 2.70, -1.12)
C2: at (-2.20, 1.67, -1.27)
O3: at (-3.43, 1.60, -1.85)
N4: at (-1.81, 0.41, -0.92)
C5: at (-0.61, 0.04, -0.30)
C6: at (-0.44, -1.33, -0.05)
C7: at (0.72, -1.78, 0.56)
C8: at (1.69, -0.86, 0.92)
N9: at (2.91, -1.34, 1.57)
O10: at (3.75, -0.50, 1.87)
O11: at (3.01, -2.54, 1.77)
C12: at (1.53, 0.49, 0.68)
C13: at (0.38, 0.95, 0.07)
H14: at (-3.66, 2.50, -2.08)
H15: at (-2.46, -0.32, -1.14)
H16: at (-1.21, -2.03, -0.33)
H17: at (0.87, -2.83, 0.77)
H18: at (2.31, 1.18, 0.97)
H19: at (0.24, 2.00, -0.13)

Double bonds: O1=C2, N9=O10
Aromatic bonds: C5:C6, C5:C13, C6:C7, C7:C8, C8:C12, C12:C13

Angles: O1–C2–O3 124°, O1–C2–N4 128°, O3–C2–N4 109°, C2–N4–C5 127°, N4–C5–C6 116°, N4–C5–C13 124°, C6–C5–C13 120°, C5–C6–C7 120°, C6–C7–C8 119°, C7–C8–N9 119°, C7–C8–C12 122°, N9–C8–C12 120°, C8–N9–O10 117°, C8–N9–O11 118°, O10–N9–O11 125°, C8–C12–C13 120°, C5–C13–C12 119°